Acidities, calculated (gas phase, 298.15 K, machine-learned potential, ±0.5 kcal/mol)

CC(=O)CC(=O)N(C)CC(C)(C)C:

| ion formed | atom | deprotonation enthalpy (kcal/mol) |
| --- | --- | --- |
| CC(=O)[CH-]C(=O)N(C)CC(C)(C)C | C | 347.5 |
| [CH2-]C(=O)CC(=O)N(C)CC(C)(C)C | C | 359.9 |

CC(=O)CCO[SiH3]:

| ion formed | atom | deprotonation enthalpy (kcal/mol) |
| --- | --- | --- |
| CC(=O)[CH-]CO[SiH3] | C | 359.0 |
| [CH2-]C(=O)CCO[SiH3] | C | 362.8 |

CSC1CC(OCC2CCC2)OC1C(=O)c1nnno1:

| ion formed | atom | deprotonation enthalpy (kcal/mol) |
| --- | --- | --- |
| CSC1CC(OCC2CCC2)O[C-]1C(=O)c1nnno1 | C | 336.4 |

CC(=O)c1ccc(N(C)C)o1:

| ion formed | atom | deprotonation enthalpy (kcal/mol) |
| --- | --- | --- |
| [CH2-]C(=O)c1ccc(N(C)C)o1 | C | 365.7 |

COC(=O)c1cnccc1S:

| ion formed | atom | deprotonation enthalpy (kcal/mol) |
| --- | --- | --- |
| COC(=O)c1cnccc1[S-] | S | 331.6 |

CN(C)COCCO:

| ion formed | atom | deprotonation enthalpy (kcal/mol) |
| --- | --- | --- |
| CN(C)COCC[O-] | O | 371.0 |

CC(=O)OC1COC(Cc2ccccc2)C1:

| ion formed | atom | deprotonation enthalpy (kcal/mol) |
| --- | --- | --- |
| [CH2-]C(=O)OC1COC(Cc2ccccc2)C1 | C | 367.8 |